## Conformers of C=C[C@@H](N/C=C/CO)B(O)O, computed (gas phase, atoms numbered as in the SMILES, hydrogens last, from a machine-learned potential, ±0.4 kJ/mol)

conformer,shape,energy above the lowest (kJ/mol)
1,C1-C2-C3-N4 138°; C2-C3-N4-C5 -73°; C3-N4-C5-C6 -152°; C5-C6-C7-O8 113°; C6-C7-O8-H21 -48°,0.00
2,C1-C2-C3-N4 139°; C2-C3-N4-C5 61°; C3-N4-C5-C6 -144°; C5-C6-C7-O8 112°; C6-C7-O8-H21 170°,11.70
3,C1-C2-C3-N4 137°; C2-C3-N4-C5 60°; C3-N4-C5-C6 -143°; C5-C6-C7-O8 5°; C6-C7-O8-H21 66°,11.71
4,C1-C2-C3-N4 135°; C2-C3-N4-C5 -162°; C3-N4-C5-C6 -141°; C5-C6-C7-O8 112°; C6-C7-O8-H21 -48°,29.69